Computed bonds broken and formed (gas phase, 298.15 K, bond dissociation enthalpies in kJ/mol, ±2 kJ/mol)

C#CCOC(=O)C(N)Br + Cl → C#CCCl + NC(Br)C(=O)O
Broken: C-O in C#CCOC(=O)C(N)Br 325.1, Cl-H in Cl 431.1
Formed: C-Cl in C#CCCl 291.3, O-H in NC(Br)C(=O)O 469.8
ΔH = 756.2 - 761.1 = -4.9 kJ/mol